**Enthalpies of isomers of C3H3FN2O3, computed (gas phase, 298.15 K, from a machine-learned potential, ±0.8 kJ/mol)**

| isomer | relative enthalpy (kJ/mol) |
| --- | --- |
| O=C1N[C@H](F)[C@H]1[N+](=O)[O-] | 0 |
| O=C1N[C@H](F)[C@@H]1[N+](=O)[O-] | 10 |